Calculated proton affinity by substituent (gas phase, 298.15 K, from a machine-learned potential, ±2 kJ/mol)

substituent: molecule, product, proton affinity (kJ/mol)
trifluoromethyl: CC(=O)C(=O)CC(F)(F)F, CC(=O)C(=[OH+])CC(F)(F)F, 736.7
ethynyl: C#CCC(=O)C(C)=O, C#CCC(=[OH+])C(C)=O, 785.0
H: CC(=O)C(C)=O, CC(=O)C(C)=[OH+], 788.7
phenoxy: CC(=O)C(=O)COc1ccccc1, CC(=O)C(=[OH+])COc1ccccc1, 802.2
propynyl: CC#CCC(=O)C(C)=O, CC#CCC(=[OH+])C(C)=O, 806.7
4-fluorophenyl: CC(=O)C(=O)Cc1ccc(F)cc1, CC(=O)C(=[OH+])Cc1ccc(F)cc1, 807.7
methoxy: COCC(=O)C(C)=O, COCC(=[OH+])C(C)=O, 808.0
benzyl: CC(=O)C(=O)CCc1ccccc1, CC(=O)C(=[OH+])CCc1ccccc1, 824.6